# Bond dissociation enthalpies (calculated, gas phase, 298.15 K, ±0.5 kcal/mol)

## O=[N+]([O-])c1cc2ccc(-c3ccccc3)cc2o1

| bond | radicals formed | bond dissociation enthalpy (kcal/mol) |
| --- | --- | --- |
| C-N | O=[N+][O-] + [c]1cc2ccc(-c3ccccc3)cc2o1 | 74.8 |
| C-H | O=[N+]([O-])c1cc2ccc(-c3[c]cccc3)cc2o1 + [H] (hydrogen atom) | 112.5 |
| C-H | O=[N+]([O-])c1cc2ccc(-c3c[c]ccc3)cc2o1 + [H] (hydrogen atom) | 112.8 |
| C-H | O=[N+]([O-])c1cc2ccc(-c3cc[c]cc3)cc2o1 + [H] (hydrogen atom) | 113.1 |
| C-H | O=[N+]([O-])c1cc2c[c]c(-c3ccccc3)cc2o1 + [H] (hydrogen atom) | 113.3 |
| C-H | O=[N+]([O-])c1cc2[c]cc(-c3ccccc3)cc2o1 + [H] (hydrogen atom) | 114.1 |
| C-H | O=[N+]([O-])c1cc2ccc(-c3ccccc3)[c]c2o1 + [H] (hydrogen atom) | 115.8 |
| C-C | O=[N+]([O-])c1cc2cc[c]cc2o1 + [c]1ccccc1 (phenyl radical) | 118.7 |
| C-H | O=[N+]([O-])c1[c]c2ccc(-c3ccccc3)cc2o1 + [H] (hydrogen atom) | 122.1 |

## COc1cc2cccc(Cl)c2[nH]1

| bond | radicals formed | bond dissociation enthalpy (kcal/mol) |
| --- | --- | --- |
| C-O | [CH3] (methyl radical) + [O]c1cc2cccc(Cl)c2[nH]1 | 49.6 |
| N-H | COC1=Cc2cccc(Cl)c2[N]1 + [H] (hydrogen atom) | 85.9 |
| C-Cl | COc1cc2ccc[c]c2[nH]1 + [Cl] (chlorine atom) | 98.9 |
| C-H | [CH2]Oc1cc2cccc(Cl)c2[nH]1 + [H] (hydrogen atom) | 99.2 |
| C-O | C[O] (methoxy radical) + Clc1cccc2c[c][nH]c12 | 109.3 |
| C-H | COc1cc2c[c]cc(Cl)c2[nH]1 + [H] (hydrogen atom) | 113.1 |
| C-H | COc1cc2[c]ccc(Cl)c2[nH]1 + [H] (hydrogen atom) | 113.7 |
| C-H | COc1cc2cc[c]c(Cl)c2[nH]1 + [H] (hydrogen atom) | 114.8 |
| C-H | COc1[c]c2cccc(Cl)c2[nH]1 + [H] (hydrogen atom) | 120.7 |

## COc1c[nH]c(N)n1

| bond | radicals formed | bond dissociation enthalpy (kcal/mol) |
| --- | --- | --- |
| C-O | [CH3] (methyl radical) + Nc1nc([O])c[nH]1 | 53.8 |
| N-H | COC1=C[N]C(N)=N1 + [H] (hydrogen atom) | 71.8 |
| N-H | COc1c[nH]c([NH])n1 + [H] (hydrogen atom) | 78.0 |
| C-H | [CH2]Oc1c[nH]c(N)n1 + [H] (hydrogen atom) | 97.3 |
| C-O | C[O] (methoxy radical) + Nc1n[c]c[nH]1 | 106.2 |
| C-N | COc1c[nH][c]n1 + [NH2] (amino radical) | 109.9 |
| C-H | COc1[c][nH]c(N)n1 + [H] (hydrogen atom) | 111.1 |